# Computed reaction enthalpies from bond strengths (isolated molecules, 298.15 K, bond dissociation enthalpies in kJ/mol, ±1.8 kJ/mol)

NNC(N)=S + F → NF + NC(N)=S; broken N-N in NNC(N)=S 262.7, F-H in F 570.3; formed N-F in NF 291.8, N-H in NC(N)=S 402.9; ΔH 833.0 - 694.7 = 138.3 kJ/mol